Conformers, calculated (gas phase, atoms numbered as in the SMILES, hydrogens last, ±0.4 kJ/mol)

O=C(O)C/C=C\C=N\c1ccc([N+](=O)[O-])cc1:

conformer,shape,relative energy (kJ/mol)
1,O1-C2-O3-H18 -180°; O1-C2-C4-C5 104°; C2-C4-C5-C6 95°; C5-C6-C7-N8 -28°; C7-N8-C9-C10 -43°; hydrogen bond O3-H···N8 1.79 Å,0.0
2,O1-C2-O3-H18 -1°; O1-C2-C4-C5 89°; C2-C4-C5-C6 -77°; C5-C6-C7-N8 174°; C7-N8-C9-C10 42°,1.3
3,O1-C2-O3-H18 -179°; O1-C2-C4-C5 103°; C2-C4-C5-C6 95°; C5-C6-C7-N8 -29°; C7-N8-C9-C10 43°; hydrogen bond O3-H···N8 1.80 Å,2.3
4,O1-C2-O3-H18 0°; O1-C2-C4-C5 10°; C2-C4-C5-C6 137°; C5-C6-C7-N8 179°; C7-N8-C9-C10 135°,3.6

O=S(=O)(O)OCOc1ccccc1:

conformer,shape,relative energy (kJ/mol)
1,O1-S2-O4-H14 180°; O1-S2-O5-C6 169°; S2-O5-C6-O7 66°; O5-C6-O7-C8 79°; C6-O7-C8-C9 161°,0.0
2,O1-S2-O4-H14 28°; O1-S2-O5-C6 166°; S2-O5-C6-O7 71°; O5-C6-O7-C8 72°; C6-O7-C8-C9 172°,5.2
3,O1-S2-O4-H14 164°; O1-S2-O5-C6 167°; S2-O5-C6-O7 63°; O5-C6-O7-C8 -156°; C6-O7-C8-C9 71°,8.5
4,O1-S2-O4-H14 31°; O1-S2-O5-C6 173°; S2-O5-C6-O7 163°; O5-C6-O7-C8 80°; C6-O7-C8-C9 -17°,10.9

Cc1ccc(/C=C\[C@@H](O)F)cc1:

conformer,shape,relative energy (kJ/mol)
1,C4-C5-C6-C7 38°; C6-C7-C8-O9 148°; C7-C8-O9-H21 -172°,0.0
2,C4-C5-C6-C7 143°; C6-C7-C8-O9 103°; C7-C8-O9-H21 180°,1.5
3,C4-C5-C6-C7 38°; C6-C7-C8-O9 141°; C7-C8-O9-H21 49°,2.3
4,C4-C5-C6-C7 139°; C6-C7-C8-O9 -40°; C7-C8-O9-H21 45°,7.2